**Conformers, calculated (gas phase, atoms numbered as in the SMILES, hydrogens last, from a machine-learned potential, ±0.1 kcal/mol)**

NC[C@@H]1CCCC[C@@H](CN[C@H]2CC[C@H]3CCC[C@H]32)N1:

| conformer | shape | relative energy (kcal/mol) |
| --- | --- | --- |
| 1 | H20-N1-C2-C3 -58°; N1-C2-C3-C4 -165°; C7-C8-C9-N10 -178°; C8-C9-N10-C11 -176°; C9-N10-C11-C12 60° | 0.00 |
| 2 | H20-N1-C2-C3 -173°; N1-C2-C3-C4 -172°; C7-C8-C9-N10 61°; C8-C9-N10-C11 167°; C9-N10-C11-C12 72° | 0.37 |
| 3 | H20-N1-C2-C3 170°; N1-C2-C3-C4 -68°; C7-C8-C9-N10 65°; C8-C9-N10-C11 173°; C9-N10-C11-C12 65° | 0.47 |
| 4 | H20-N1-C2-C3 53°; N1-C2-C3-C4 -179°; C7-C8-C9-N10 64°; C8-C9-N10-C11 168°; C9-N10-C11-C12 169°; hydrogen bond N19-H···N10 2.30 Å | 0.57 |
| 5 | H20-N1-C2-C3 -57°; N1-C2-C3-C4 -70°; C7-C8-C9-N10 -61°; C8-C9-N10-C11 -54°; C9-N10-C11-C12 -178° | 1.94 |

NC[C@@H]1CCCC[C@H](CN[C@@H]2CC[C@@H]3CCC[C@@H]32)N1:

| conformer | shape | relative energy (kcal/mol) |
| --- | --- | --- |
| 1 | H20-N1-C2-C3 -169°; N1-C2-C3-C4 -176°; C7-C8-C9-N10 64°; C8-C9-N10-C11 -179°; C9-N10-C11-C12 -170°; hydrogen bond N19-H···N1 2.29 Å | 0.00 |
| 2 | H20-N1-C2-C3 -172°; N1-C2-C3-C4 -169°; C7-C8-C9-N10 -74°; C8-C9-N10-C11 179°; C9-N10-C11-C12 -71° | 1.78 |
| 3 | H20-N1-C2-C3 -65°; N1-C2-C3-C4 61°; C7-C8-C9-N10 -180°; C8-C9-N10-C11 -98°; C9-N10-C11-C12 -169° | 2.20 |
| 4 | H20-N1-C2-C3 -46°; N1-C2-C3-C4 -173°; C7-C8-C9-N10 58°; C8-C9-N10-C11 171°; C9-N10-C11-C12 177° | 2.56 |
| 5 | H20-N1-C2-C3 -46°; N1-C2-C3-C4 -173°; C7-C8-C9-N10 56°; C8-C9-N10-C11 97°; C9-N10-C11-C12 -67° | 3.79 |

NC[C@@H]1CCCC[C@@H]1NC(=O)[C@@H]1CCCCN1:

| conformer | shape | relative energy (kcal/mol) |
| --- | --- | --- |
| 1 | H18-N1-C2-C3 72°; N1-C2-C3-C4 -61°; C7-C8-N9-C10 83°; C8-N9-C10-O11 0°; N9-C10-C12-C13 151°; C2 on C3 axial; N9 on C8 equatorial; C10 on C12 equatorial | 0.00 |
| 2 | H18-N1-C2-C3 -72°; N1-C2-C3-C4 -171°; C7-C8-N9-C10 135°; C8-N9-C10-O11 0°; N9-C10-C12-C13 149°; hydrogen bond N1-H···O11 2.09 Å; hydrogen bond N9-H···N17 2.14 Å | 1.73 |
| 3 | H18-N1-C2-C3 176°; N1-C2-C3-C4 82°; C7-C8-N9-C10 154°; C8-N9-C10-O11 -7°; N9-C10-C12-C13 -95°; C2 on C3 axial; N9 on C8 equatorial; C10 on C12 equatorial | 2.11 |
| 4 | H18-N1-C2-C3 176°; N1-C2-C3-C4 -72°; C7-C8-N9-C10 177°; C8-N9-C10-O11 163°; N9-C10-C12-C13 -121°; C2 on C3 axial; N9 on C8 equatorial; C10 on C12 equatorial | 2.82 |
| 5 | H18-N1-C2-C3 71°; N1-C2-C3-C4 -62°; C7-C8-N9-C10 141°; C8-N9-C10-O11 -2°; N9-C10-C12-C13 105°; hydrogen bond N9-H···N17 2.14 Å | 4.27 |